Proton affinities, calculated (gas phase, 298.15 K, from a machine-learned potential, ±0.4 kcal/mol)

Nc1cnccn1:

{"ion_formed": "Nc1c[nH+]ccn1", "atom": "N", "proton_affinity_kcal_per_mol": 217.8}
{"ion_formed": "Nc1cncc[nH+]1", "atom": "N", "proton_affinity_kcal_per_mol": 215.8}
{"ion_formed": "[NH3+]c1cnccn1", "atom": "N", "proton_affinity_kcal_per_mol": 200.3}

O=CCCC1CC1:

{"ion_formed": "[OH+]=CCCC1CC1", "atom": "O", "proton_affinity_kcal_per_mol": 190.6}

C=C(C)C1NC(=O)C1S:

{"ion_formed": "C=C(C)C1NC(=[OH+])C1S", "atom": "O", "proton_affinity_kcal_per_mol": 207.1}
{"ion_formed": "C=C(C)C1NC(=O)C1[SH2+]", "atom": "S", "proton_affinity_kcal_per_mol": 189.5}